Proton affinities, computed (isolated molecules, 298.15 K, ±0.02 eV)

**CC(C)C1NC1O**

ion formed,atom,proton affinity (eV)
CC(C)C1[NH2+]C1O,N,9.639
CC(C)C1NC1[OH2+],O,8.105

**COCPC(C)C**

ion formed,atom,proton affinity (eV)
COC[PH2+]C(C)C,P,9.523
C[OH+]CPC(C)C,O,8.485

**C[Si](C)(C)CC(N)O**

ion formed,atom,proton affinity (eV)
C[Si](C)(C)CC([NH3+])O,N,9.540

**CC1CC(=O)N(N)C1**

ion formed,atom,proton affinity (eV)
CC1CC(=[OH+])N(N)C1,O,9.479
CC1CC(=O)N([NH3+])C1,N,9.055

**OC1CCC(S)CC1**

ion formed,atom,proton affinity (eV)
OC1CCC([SH2+])CC1,S,8.504

**C=Cc1cnc[nH]1**

ion formed,atom,proton affinity (eV)
C=Cc1c[nH+]c[nH]1,N,9.856